Bonds broken and formed, calculated (gas phase, 298.15 K, bond dissociation enthalpies in kJ/mol, ±2 kJ/mol)

COC=CCOO + chlorine (ClCl) -> hydrogen chloride (Cl) + OOCC=COCCl: ΔH -119.9 kJ/mol
  broken: H-C in COC=CCOO 414.1, Cl-Cl in chlorine (ClCl) 242.0
  formed: H-Cl in hydrogen chloride (Cl) 431.1, C-Cl in OOCC=COCCl 344.9

C#CC(C)(C)C[N+](=O)[O-] + hydrogen peroxide (OO) -> methanol (CO) + C#CC(C)(O)C[N+](=O)[O-]: ΔH -204.6 kJ/mol
  broken: C-C in C#CC(C)(C)C[N+](=O)[O-] 323.3, O-O in hydrogen peroxide (OO) 209.5
  formed: C-O in methanol (CO) 384.1, C-O in C#CC(C)(O)C[N+](=O)[O-] 353.3

NC1CCNCS1 + chloromethane (CCl) -> CC1CCNCS1 + NCl: ΔH 85.2 kJ/mol
  broken: C-N in NC1CCNCS1 343.6, C-Cl in chloromethane (CCl) 349.7
  formed: C-C in CC1CCNCS1 351.7, N-Cl in NCl 256.4

CC(C)c1ccon1 + hydrogen bromide (Br) -> Brc1ccon1 + propane (CCC): ΔH 55.8 kJ/mol
  broken: C-C in CC(C)c1ccon1 450.6, Br-H in hydrogen bromide (Br) 364.7
  formed: C-Br in Brc1ccon1 347.7, C-H in propane (CCC) 411.8

NC(=O)C1COO1 + hydrogen peroxide (OO) -> hydroxylamine (NO) + O=C(O)C1COO1: ΔH -81.3 kJ/mol
  broken: N-C in NC(=O)C1COO1 434.9, O-O in hydrogen peroxide (OO) 209.5
  formed: N-O in hydroxylamine (NO) 265.9, C-O in O=C(O)C1COO1 459.8